Calculated geometry and vibrations of OC/N=C\C=C/C1CC1, C7H11NO (isolated molecules, Å, at the energy minimum):

20
OC/N=C\C=C/C1CC1
O -4.550 0.987 0.644
C -3.302 0.722 0.052
N -2.414 0.164 1.047
C -1.182 -0.019 0.760
C -0.523 0.285 -0.505
C 0.784 0.080 -0.748
C 1.793 -0.471 0.162
C 2.914 -1.288 -0.443
C 3.198 0.084 0.074
H -4.570 0.461 1.447
H -2.924 1.665 -0.347
H -3.420 0.010 -0.772
H -0.573 -0.447 1.549
H -1.127 0.702 -1.299
H 1.159 0.349 -1.731
H 1.466 -0.774 1.145
H 3.269 -2.134 0.124
H 2.891 -1.430 -1.513
H 3.746 0.181 0.997
H 3.367 0.871 -0.645

Frequencies (harmonic, cm-1): 30, 65, 72, 109, 158, 197, 235, 302, 387, 422, 536, 547, 724, 775, 778, 833, 864, 913, 932, 953, 970, 1001, 1055, 1082, 1084, 1092, 1116, 1126, 1205, 1208, 1223, 1266, 1292, 1329, 1350, 1407, 1446, 1470, 1476, 1512, 1520, 1659, 1693, 2991, 3051, 3134, 3137, 3149, 3153, 3194, 3203, 3237, 3250, 3827
Zero-point energy: 106.8 kcal/mol
Entropy at 298.15 K (vibrations below 60 cm^-1 counted as 60): 415.6 J/(mol K)
Rotational constants (GHz): 7.695, 0.524, 0.512